**Conformers (computed, gas phase, atoms numbered as in the SMILES, hydrogens last, machine-learned potential, ±0.4 kJ/mol)**

CC(C)C1CCN(C(F)(F)F)CC1:

| conformer | shape | relative energy (kJ/mol) |
| --- | --- | --- |
| 1 | C1-C2-C4-C5 57°; C6-N7-C8-F9 176°; C2 on C4 equatorial; C8 on N7 equatorial | 0.0 |
| 2 | C1-C2-C4-C5 -180°; C6-N7-C8-F9 52°; C2 on C4 equatorial; C8 on N7 axial | 7.8 |
| 3 | C1-C2-C4-C5 66°; C6-N7-C8-F9 172°; C2 on C4 equatorial; C8 on N7 axial | 8.6 |
| 4 | C1-C2-C4-C5 179°; C6-N7-C8-F9 171° | 22.7 |
| 5 | C1-C2-C4-C5 68°; C6-N7-C8-F9 -62° | 23.9 |

CC(C)C1CCN(C(N)=O)CC1:

| conformer | shape | relative energy (kJ/mol) |
| --- | --- | --- |
| 1 | C1-C2-C4-C5 57°; C6-N7-C8-N9 170°; N7-C8-N9-H25 166° | 0.0 |
| 2 | C1-C2-C4-C5 -58°; C6-N7-C8-N9 171°; N7-C8-N9-H25 166° | 0.9 |
| 3 | C1-C2-C4-C5 169°; C6-N7-C8-N9 172°; N7-C8-N9-H25 34° | 0.9 |
| 4 | C1-C2-C4-C5 56°; C6-N7-C8-N9 -172°; N7-C8-N9-H25 -33° | 1.7 |
| 5 | C1-C2-C4-C5 168°; C6-N7-C8-N9 -173°; N7-C8-N9-H25 -34° | 2.8 |

CC(C)C1CCN(C)CC1:

| conformer | shape | relative energy (kJ/mol) |
| --- | --- | --- |
| 1 | C1-C2-C4-C5 -180°; C2 on C4 equatorial; C8 on N7 equatorial | 0.0 |
| 2 | C1-C2-C4-C5 -57°; C2 on C4 equatorial; C8 on N7 axial | 14.0 |
| 3 | C1-C2-C4-C5 59°; C2 on C4 equatorial; C8 on N7 axial | 15.0 |
| 4 | C1-C2-C4-C5 -179° | 26.0 |
| 5 | C1-C2-C4-C5 -58° | 27.6 |

CC(C)C1CCN(C2CC2)CC1:

| conformer | shape | relative energy (kJ/mol) |
| --- | --- | --- |
| 1 | C1-C2-C4-C5 -180°; C6-N7-C8-C9 84°; C2 on C4 equatorial; C8 on N7 equatorial | 0.0 |
| 2 | C1-C2-C4-C5 66°; C6-N7-C8-C9 84°; C2 on C4 equatorial; C8 on N7 equatorial | 1.3 |
| 3 | C1-C2-C4-C5 179°; C6-N7-C8-C9 -52°; C2 on C4 equatorial; C8 on N7 equatorial | 18.5 |
| 4 | C1-C2-C4-C5 70°; C6-N7-C8-C9 -84°; C2 on C4 axial; C8 on N7 equatorial | 21.7 |
| 5 | C1-C2-C4-C5 -178°; C6-N7-C8-C9 -84° | 25.6 |